Enthalpies of isomers of C10H15NO2S, calculated (gas phase, 298.15 K, ±0.03 eV)

isomer	relative enthalpy (eV)
CC(=O)N[C@H]1CC[C@H]2C[C@@]2(S)[C@H]1C=O	0.407
CC(C)(C)c1cncc(S(C)(=O)=O)c1	0.311
CC(C)(C)c1ccnc(S(C)(=O)=O)c1	0.240
CC(C)Nc1cccc(S(C)(=O)=O)c1	0.199
CC(C)(C)c1ccc(S(C)(=O)=O)cn1	0.193
CNS(=O)(=O)c1cccc(C(C)C)c1	0.147
CCCNS(=O)(=O)Cc1ccccc1	0.060
CCNS(=O)(=O)CCc1ccccc1	0.000